# Heats of reaction, calculated (gas phase, 298.15 K, ±0.6 kcal/mol)

| reaction | reaction enthalpy (kcal/mol) | Gibbs energy of reaction (kcal/mol) |
| --- | --- | --- |
| OC=Cc1cccs1 + ClCl (chlorine) ⇌ OC=Cc1sccc1Cl + Cl (hydrogen chloride) | -28.2 | -27.7 |
| OC=Cc1cccs1 + O (water) ⇌ OC(O)Cc1cccs1 | -13.2 | -1.8 |
| OCC=CC(F)(F)F ⇌ O=CC=CC(F)(F)F + [H][H] (hydrogen) | 17.4 | 8.8 |
| OCC=CC(F)(F)F + C=CC=C (1,3-butadiene) ⇌ OCC1CC=CCC1C(F)(F)F | -42.1 | -26.2 |